Calculated enthalpies of isomers (gas phase, 298.15 K)

C12H15F2N3O2S (±4 kJ/mol)

| isomer | relative enthalpy (kJ/mol) |
| --- | --- |
| O=C(N[C@H]1CC[C@H]2SC[C@H]2[C@@H]1CC(F)F)c1conn1 | 181.1 |
| O=C(N[C@H]1CO[C@H]2CCC[C@@H](C(F)F)[C@H]12)c1cnsn1 | 0.0 |

C10H12O2 (±0.9 kJ/mol)

| isomer | relative enthalpy (kJ/mol) |
| --- | --- |
| CC#C/C=C(/OC(C)=O)C1CC1 | 3.2 |
| CC#C/C=C(\OC(C)=O)C1CC1 | 0.0 |

C11H15F3O (±1 kJ/mol)

| isomer | relative enthalpy (kJ/mol) |
| --- | --- |
| C=CC[C@H](C=C)C[C@@H](C=C)OC(F)(F)F | 0.8 |
| C=CC[C@H](C=C)C[C@H](C=C)OC(F)(F)F | 0.0 |

C8H10OS2 (±0.9 kJ/mol)

| isomer | relative enthalpy (kJ/mol) |
| --- | --- |
| CSC/C(O)=C\c1cccs1 | 11.6 |
| CSC/C(O)=C/c1cccs1 | 0.0 |

C6H9NO (±0.8 kJ/mol)

| isomer | relative enthalpy (kJ/mol) |
| --- | --- |
| C#CC/N=C\COC | 10.2 |
| C#CC/N=C/COC | 0.0 |

C14H16O3 (±1.1 kJ/mol)

| isomer | relative enthalpy (kJ/mol) |
| --- | --- |
| C=C[C@H](O/C=C/c1ccc(OC)cc1)[C@H]1CO1 | 5.3 |
| C=C[C@H](O/C=C/c1ccc(OC)cc1)[C@@H]1CO1 | 4.0 |
| C=C[C@H](O/C=C\c1ccc(OC)cc1)[C@H]1CO1 | 0.7 |
| C=C[C@H](O/C=C\c1ccc(OC)cc1)[C@@H]1CO1 | 0.0 |

C6H13BO2 (±0.8 kJ/mol)

| isomer | relative enthalpy (kJ/mol) |
| --- | --- |
| C/C(=C/C(C)C)B(O)O | 3.2 |
| C/C(=C\C(C)C)B(O)O | 0.0 |

C7H8O6 (±1 kJ/mol)

| isomer | relative enthalpy (kJ/mol) |
| --- | --- |
| COC(=O)/C=C\C(=O)OCC(=O)O | 15.0 |
| COC(=O)/C=C/C(=O)OCC(=O)O | 0.0 |